**Computed effects of one substituent (isolated molecules, 298.15 K, from a machine-learned potential, ±0.6 kcal/mol)**

Addition of methanol to the carbonyl group with CO

substituent       molecule                product                    reaction enthalpy (kcal/mol)
nitro             O=CCCC(=O)[N+](=O)[O-]  COC(O)CCC(=O)[N+](=O)[O-]  -12.0
methylthio        CSC(=O)CCC=O            COC(O)CCC(=O)SC            -11.5
acetamido         CC(=O)NC(=O)CCC=O       COC(O)CCC(=O)NC(C)=O       -12.3
trifluoromethoxy  O=CCCC(=O)OC(F)(F)F     COC(O)CCC(=O)OC(F)(F)F     -11.8
methylsulfonyl    CS(=O)(=O)C(=O)CCC=O    COC(O)CCC(=O)S(C)(=O)=O    -12.7
mercapto          O=CCCC(=O)S             COC(O)CCC(=O)S             -12.3
dimethylamino     CN(C)C(=O)CCC=O         COC(O)CCC(=O)N(C)C         -14.0
hydroxy           O=CCCC(=O)O             COC(O)CCC(=O)O             -13.0
bromo             O=CCCC(=O)Br            COC(O)CCC(=O)Br            -12.3
H                 O=CCCC=O                COC(O)CCC=O                -13.0
phenoxy           O=CCCC(=O)Oc1ccccc1     COC(O)CCC(=O)Oc1ccccc1     -12.7
amino             NC(=O)CCC=O             COC(O)CCC(N)=O             -12.6
fluoro            O=CCCC(=O)F             COC(O)CCC(=O)F             -12.3
chloro            O=CCCC(=O)Cl            COC(O)CCC(=O)Cl            -12.4
methylsulfinyl    CS(=O)C(=O)CCC=O        COC(O)CCC(=O)S(C)=O        -15.7
methoxy           COC(=O)CCC=O            COC(=O)CCC(O)OC            -13.1
acetoxy           CC(=O)OC(=O)CCC=O       COC(O)CCC(=O)OC(C)=O       -11.0

Bond dissociation enthalpy

substituent  molecule                        product                                  bond dissociation enthalpy (kcal/mol)
mercapto     FC(F)(F)C1CCN(S)CC1             FC(F)(F)C1C[CH]N(S)CC1 + [H]             92.1
fluoro       FN1CCC(C(F)(F)F)CC1             FN1[CH]CC(C(F)(F)F)CC1 + [H]             96.4
ethynyl      C#CN1CCC(C(F)(F)F)CC1           C#CN1[CH]CC(C(F)(F)F)CC1 + [H]           93.6
tert-butyl   CC(C)(C)N1CCC(C(F)(F)F)CC1      CC(C)(C)N1[CH]CC(C(F)(F)F)CC1 + [H]      91.4
acetyl       CC(=O)N1CCC(C(F)(F)F)CC1        CC(=O)N1[CH]CC(C(F)(F)F)CC1 + [H]        93.8
ethyl        CCN1CCC(C(F)(F)F)CC1            CCN1[CH]CC(C(F)(F)F)CC1 + [H]            92.2
methylthio   CSN1CCC(C(F)(F)F)CC1            CSN1[CH]CC(C(F)(F)F)CC1 + [H]            93.1
isopropyl    CC(C)N1CCC(C(F)(F)F)CC1         CC(C)N1[CH]CC(C(F)(F)F)CC1 + [H]         93.0
nitro        O=[N+]([O-])N1CCC(C(F)(F)F)CC1  O=[N+]([O-])N1[CH]CC(C(F)(F)F)CC1 + [H]  93.4
carbamoyl    NC(=O)N1CCC(C(F)(F)F)CC1        NC(=O)N1[CH]CC(C(F)(F)F)CC1 + [H]        94.1
methyl       CN1CCC(C(F)(F)F)CC1             CN1[CH]CC(C(F)(F)F)CC1 + [H]             92.2
vinyl        C=CN1CCC(C(F)(F)F)CC1           C=CN1[CH]CC(C(F)(F)F)CC1 + [H]           91.3
amino        NN1CCC(C(F)(F)F)CC1             NN1[CH]CC(C(F)(F)F)CC1 + [H]             93.2
aminomethyl  NCN1CCC(C(F)(F)F)CC1            NCN1[CH]CC(C(F)(F)F)CC1 + [H]            92.4
carboxy      O=C(O)N1CCC(C(F)(F)F)CC1        O=C(O)N1[CH]CC(C(F)(F)F)CC1 + [H]        93.8
methoxy      CON1CCC(C(F)(F)F)CC1            CON1[CH]CC(C(F)(F)F)CC1 + [H]            95.2
phenyl       FC(F)(F)C1CCN(c2ccccc2)CC1      FC(F)(F)C1C[CH]N(c2ccccc2)CC1 + [H]      90.6
formyl       O=CN1CCC(C(F)(F)F)CC1           O=CN1[CH]CC(C(F)(F)F)CC1 + [H]           93.9
cyclopropyl  FC(F)(F)C1CCN(C2CC2)CC1         FC(F)(F)C1C[CH]N(C2CC2)CC1 + [H]         92.7
H            FC(F)(F)C1CCNCC1                FC(F)(F)C1C[CH]NCC1 + [H]                92.0

Hydrolysis of the C(=O)-N bond with O

substituent      molecule                    product                         reaction enthalpy (kcal/mol)
dihydroxyboryl   CC(=O)OCC(=O)NCB(O)O        CC(=O)OCC(=O)O + NCB(O)O        9.1
methoxycarbonyl  COC(=O)CNC(=O)COC(C)=O      CC(=O)OCC(=O)O + COC(=O)CN      7.3
hydroxy          CC(=O)OCC(=O)NCO            CC(=O)OCC(=O)O + NCO            6.8
silyl            CC(=O)OCC(=O)NC[SiH3]       CC(=O)OCC(=O)O + NC[SiH3]       7.9
formyl           CC(=O)OCC(=O)NCC=O          CC(=O)OCC(=O)O + NCC=O          7.6
hydroxymethyl    CC(=O)OCC(=O)NCCO           CC(=O)OCC(=O)O + NCCO           7.8
dimethylamino    CC(=O)OCC(=O)NCN(C)C        CC(=O)OCC(=O)O + CN(C)CN        7.6
chloro           CC(=O)OCC(=O)NCCl           CC(=O)OCC(=O)O + NCCl           2.7
aminomethyl      CC(=O)OCC(=O)NCCN           CC(=O)OCC(=O)O + NCCN           9.0
methylsulfonyl   CC(=O)OCC(=O)NCS(C)(=O)=O   CC(=O)OCC(=O)O + CS(=O)(=O)CN   7.1
ethyl            CCCNC(=O)COC(C)=O           CC(=O)OCC(=O)O + CCCN           8.3
4-fluorophenyl   CC(=O)OCC(=O)NCc1ccc(F)cc1  CC(=O)OCC(=O)O + NCc1ccc(F)cc1  7.8
amino            CC(=O)OCC(=O)NCN            CC(=O)OCC(=O)O + NCN            7.9
carboxy          CC(=O)OCC(=O)NCC(=O)O       CC(=O)OCC(=O)O + NCC(=O)O       7.0
cyclopropyl      CC(=O)OCC(=O)NCC1CC1        CC(=O)OCC(=O)O + NCC1CC1        8.1
methylthio       CSCNC(=O)COC(C)=O           CC(=O)OCC(=O)O + CSCN           7.7
phenyl           CC(=O)OCC(=O)NCc1ccccc1     CC(=O)OCC(=O)O + NCc1ccccc1     8.2
cyano            CC(=O)OCC(=O)NCC#N          CC(=O)OCC(=O)O + N#CCN          4.5
tert-butyl       CC(=O)OCC(=O)NCC(C)(C)C     CC(=O)OCC(=O)O + CC(C)(C)CN     8.9
trifluoromethyl  CC(=O)OCC(=O)NCC(F)(F)F     CC(=O)OCC(=O)O + NCC(F)(F)F     4.7